Heats of reaction, computed (gas phase, 298.15 K, ±3 kJ/mol)

reaction: heat of reaction (kJ/mol)
CCC(Br)CC(=O)O + CN -> CCC(Br)CC(=O)NC + O: -30.6
CCC(Br)CC(=O)O + ClCl -> CCC(Br)C(Cl)C(=O)O + Cl: -103.5
CCC(Br)CC(=O)O + C -> CCC(=O)O + CCCBr: 17.8
CCC(Br)CC(=O)O + C -> CC(=O)O + CCC(C)Br: 5.9
O=CC(O)C(O)c1ccc([N+](=O)[O-])cc1 + ClCl -> O=CC(O)C(O)c1ccc([N+](=O)[O-])cc1Cl + Cl: -115.0
O=CC(O)C(O)c1ccc([N+](=O)[O-])cc1 + CN -> CN=CC(O)C(O)c1ccc([N+](=O)[O-])cc1 + O: -31.8
O=CC(O)C(O)c1ccc([N+](=O)[O-])cc1 + O[N+](=O)[O-] -> O=CC(O)C(O)c1ccc([N+](=O)[O-])cc1[N+](=O)[O-] + O: -103.8
O=CC(O)C(O)c1ccc([N+](=O)[O-])cc1 + C -> CC=O + O=[N+]([O-])c1ccc(C(O)CO)cc1: 23.9
CCc1ccc2ccc(Br)cc2n1 + ClCl -> CCc1ccc2ccc(Br)c(Cl)c2n1 + Cl: -107.1
CCc1ccc2ccc(Br)cc2n1 + O[N+](=O)[O-] -> CCc1ccc2cc([N+](=O)[O-])c(Br)cc2n1 + O: -96.2
CCc1ccc2ccc(Br)cc2n1 + C -> CC + Cc1ccc2ccc(Br)cc2n1: 10.4
CCc1ccc2ccc(Br)cc2n1 + O[N+](=O)[O-] -> CCc1ccc2c([N+](=O)[O-])cc(Br)cc2n1 + O: -107.4
CC(=O)Oc1ccc(C(C)(C)C)o1 + O[N+](=O)[O-] -> CC(=O)Oc1oc(C(C)(C)C)cc1[N+](=O)[O-] + O: -117.8
CC(=O)Oc1ccc(C(C)(C)C)o1 + ClCl -> CC(=O)Oc1cc(Cl)c(C(C)(C)C)o1 + Cl: -103.9
CC(=O)Oc1ccc(C(C)(C)C)o1 + O -> CC(=O)O + CC(C)(C)c1ccc(O)o1: -9.2
CC(=O)Oc1ccc(C(C)(C)C)o1 + C -> CC(=O)Oc1ccc(C)o1 + CC(C)C: 19.7
NC(=O)c1nc2ccc(F)cc2[nH]1 + ClCl -> NC(=O)c1nc2ccc(F)c(Cl)c2[nH]1 + Cl: -110.9
NC(=O)c1nc2ccc(F)cc2[nH]1 + O -> N + O=C(O)c1nc2ccc(F)cc2[nH]1: 21.9
NC(=O)c1nc2ccc(F)cc2[nH]1 + ClCl -> NC(=O)c1nc2c(Cl)cc(F)cc2[nH]1 + Cl: -115.3
NC(=O)c1nc2ccc(F)cc2[nH]1 + O[N+](=O)[O-] -> NC(=O)c1nc2ccc(F)c([N+](=O)[O-])c2[nH]1 + O: -101.9
NCNC(=O)OCN + O -> NCNC(=O)O + NCO: 13.4
NCNC(=O)OCN + O -> NCN + NCOC(=O)O: 35.9
NCNC(=O)OCN + ClCl -> NCOC(=O)NC(N)Cl + Cl: -125.5
NCNC(=O)OCN + ClCl -> NCNC(=O)OC(N)Cl + Cl: -124.0
CC(=O)NC(=O)NCl + O -> CC(N)=O + O=C(O)NCl: 11.8
CC(=O)NC(=O)NCl + C -> CC + O=CNC(=O)NCl: 40.9
CC(=O)NC(=O)NCl + ClCl -> O=C(CCl)NC(=O)NCl + Cl: -105.1
CC(=O)NC(=O)NCl + O -> CC(=O)O + NC(=O)NCl: -2.1
N#CC=Cc1ccc(Cl)cc1 + BrBr -> N#CC(Br)C(Br)c1ccc(Cl)cc1: -73.8
N#CC=Cc1ccc(Cl)cc1 + Br -> N#CC(Br)Cc1ccc(Cl)cc1: -36.6
N#CC=Cc1ccc(Cl)cc1 + Br -> N#CCC(Br)c1ccc(Cl)cc1: -49.5
N#CC=Cc1ccc(Cl)cc1 + Cl -> N#CC(Cl)Cc1ccc(Cl)cc1: -26.1